Calculated tautomers (isolated molecules, 298.15 K, from a machine-learned potential, ±2 kJ/mol)

| tautomer A | tautomer B | ΔH (A to B) (kJ/mol) | ΔG (A to B) (kJ/mol) | B at equilibrium (%) |
| --- | --- | --- | --- | --- |
| C=CC(SC=CC#N)C(C)=O | CC=C(SC=CC#N)C(C)=O | -17 | -17 | >99 |
| C=CC(SC=CC#N)C(C)=O | C=CC(SC=CC#N)=C(C)O | 7 | 9 | 3 |
| C=CC(SC=CC#N)C(C)=O | C=CC(SC=CC#N)C(=C)O | 49 | 50 | <1 |
| C=CC(SC=CC#N)C(C)=O | C=C(O)C(=CC)SC=CC#N | 30 | 31 | <1 |
| COC(=O)C(N)NC(=O)c1ccccc1 | COC(O)=C(N)N=C(O)c1ccccc1 | 117 | 119 | <1 |
| COC(=O)C(N)NC(=O)c1ccccc1 | COC(O)=C(N)NC(=O)c1ccccc1 | 87 | 90 | <1 |
| COC(=O)C(N)NC(=O)c1ccccc1 | COC(O)C(N)=NC(=O)c1ccccc1 | 45 | 48 | <1 |
| COC(=O)C(N)NC(=O)c1ccccc1 | COC(O)C(=N)N=C(O)c1ccccc1 | 81 | 85 | <1 |